Bond dissociation enthalpies, calculated (isolated molecules, 298.15 K, machine-learned potential, ±1.8 kJ/mol)

CC(Cl)CCC(N)=O

bond,radicals formed,bond dissociation enthalpy (kJ/mol)
N-H,CC(Cl)CCC([NH])=O + [H],471
C-H,[CH2]C(Cl)CCC(N)=O + [H],426
C-H,CC(Cl)[CH]CC(N)=O + [H],419
C-N,CC(Cl)CC[C]=O + [NH2],417
C-H,C[C](Cl)CCC(N)=O + [H],407
C-H,CC(Cl)C[CH]C(N)=O + [H],398
C-C,C[CH]Cl + [CH2]CC(N)=O,376
C-C,[CH3] + NC(=O)CC[CH]Cl,375
C-C,[CH2]CC(C)Cl + N[C]=O,372
C-C,[CH2]C(C)Cl + [CH2]C(N)=O,367
C-Cl,C[CH]CCC(N)=O + [Cl],365

CC(Cl)CCC1CC1

bond,radicals formed,bond dissociation enthalpy (kJ/mol)
C-H,CC(Cl)CCC1[CH]C1 + [H],455
C-H,CC(Cl)CC[C]1CC1 + [H],444
C-H,[CH2]C(Cl)CCC1CC1 + [H],425
C-C,[CH2]CC(C)Cl + [CH]1CC1,414
C-H,CC(Cl)[CH]CC1CC1 + [H],411
C-H,CC(Cl)C[CH]C1CC1 + [H],407
C-H,C[C](Cl)CCC1CC1 + [H],404
C-C,[CH3] + Cl[CH]CCC1CC1,373
C-C,C[CH]Cl + [CH2]CC1CC1,371
C-C,[CH2]C(C)Cl + [CH2]C1CC1,364
C-Cl,C[CH]CCC1CC1 + [Cl],360

CC(Cl)CCN(C)C

bond,radicals formed,bond dissociation enthalpy (kJ/mol)
C-H,[CH2]C(Cl)CCN(C)C + [H],430
C-H,CC(Cl)[CH]CN(C)C + [H],410
C-H,C[C](Cl)CCN(C)C + [H],403
C-H,[CH2]N(C)CCC(C)Cl + [H],389
C-H,CC(Cl)C[CH]N(C)C + [H],385
C-C,[CH3] + CN(C)CC[CH]Cl,373
C-C,C[CH]Cl + [CH2]CN(C)C,370
C-Cl,C[CH]CCN(C)C + [Cl],360
C-C,[CH2]C(C)Cl + [CH2]N(C)C,341
C-N,[CH2]CC(C)Cl + C[N]C,335
C-N,C[N]CCC(C)Cl + [CH3],324

CC(Cl)CCS

bond,radicals formed,bond dissociation enthalpy (kJ/mol)
C-H,[CH2]C(Cl)CCS + [H],425
C-H,CC(Cl)[CH]CS + [H],411
C-H,C[C](Cl)CCS + [H],404
C-H,CC(Cl)C[CH]S + [H],397
C-C,[CH3] + SCC[CH]Cl,373
C-C,C[CH]Cl + [CH2]CS,368
S-H,CC(Cl)CC[S] + [H],364
C-Cl,C[CH]CCS + [Cl],361
C-C,[CH2]C(C)Cl + [CH2]S,351
C-S,[CH2]CC(C)Cl + [SH],316

CC(F)CCBr

bond,radicals formed,bond dissociation enthalpy (kJ/mol)
C-F,C[CH]CCBr + [F],483
C-H,[CH2]C(F)CCBr + [H],432
C-H,CC(F)C[CH]Br + [H],415
C-H,C[C](F)CCBr + [H],414
C-H,CC(F)[CH]CBr + [H],411
C-C,[CH3] + F[CH]CCBr,390
C-C,[CH2]C(C)F + [CH2]Br,382
C-C,C[CH]F + [CH2]CBr,374
C-Br,[CH2]CC(C)F + [Br],299

CC(F)CCC#N

bond,radicals formed,bond dissociation enthalpy (kJ/mol)
C-C,[CH2]CC(C)F + [C]#N,508
C-F,C[CH]CCC#N + [F],483
C-H,[CH2]C(F)CCC#N + [H],432
C-H,CC(F)[CH]CC#N + [H],427
C-H,C[C](F)CCC#N + [H],414
C-H,CC(F)C[CH]C#N + [H],392
C-C,[CH3] + N#CCC[CH]F,391
C-C,C[CH]F + [CH2]CC#N,388
C-C,[CH2]C(C)F + [CH2]C#N,355

CC(F)CCC=O

bond,radicals formed,bond dissociation enthalpy (kJ/mol)
C-F,C[CH]CCC=O + [F],485
C-H,[CH2]C(F)CCC=O + [H],432
C-H,CC(F)[CH]CC=O + [H],422
C-H,C[C](F)CCC=O + [H],414
C-C,[CH3] + O=CCC[CH]F,389
C-C,C[CH]F + [CH2]CC=O,384
C-H,CC(F)C[CH]C=O + [H],383
C-H,CC(F)CC[C]=O + [H],375
C-C,[CH2]C(C)F + [CH2]C=O,355
C-C,[CH2]CC(C)F + [CH]=O,354

CC(F)CCCN

bond,radicals formed,bond dissociation enthalpy (kJ/mol)
C-F,C[CH]CCCN + [F],483
C-H,[CH2]C(F)CCCN + [H],430
C-H,CC(F)[CH]CCN + [H],418
C-H,CC(F)C[CH]CN + [H],417
N-H,CC(F)CCC[NH] + [H],414
C-H,C[C](F)CCCN + [H],411
C-C,[CH3] + NCCC[CH]F,385
C-H,CC(F)CC[CH]N + [H],384
C-C,C[CH]F + [CH2]CCN,381
C-C,[CH2]C(C)F + [CH2]CN,379
C-N,[CH2]CCC(C)F + [NH2],357
C-C,[CH2]CC(C)F + [CH2]N,343